# Dissociation curves, computed (gas phase, molecules kept rigid in the shapes that they have in contact, zero with the same shapes far apart, ±0.1 kcal/mol)

## C=CCC(=O)Cl and N#Cc1ccccc1 (benzonitrile), Cl···C

distance (Å),interaction energy (kcal/mol)
3.18,-2.8
3.38,-4.6
3.58,-5.0
3.78,-4.8
3.98,-4.3
4.28,-3.4
4.58,-2.6
5.08,-1.6
5.58,-1.0
6.58,-0.4
7.58,-0.2
9.58,-0.1

## Oc1ccccn1 (2-hydroxypyridine) and ClCl (chlorine), N···Cl

distance (Å),interaction energy (kcal/mol)
2.14,-2.4
2.34,-5.5
2.54,-6.2
2.74,-5.8
2.94,-5.0
3.24,-3.6
3.54,-2.5
4.04,-1.3
4.54,-0.7
5.54,-0.2
6.54,0.0
8.54,0.0

## C#CC=N and CS (methanethiol), N···S

distance (Å),interaction energy (kcal/mol)
3.10,-1.8
3.30,-3.6
3.50,-4.0
3.70,-3.7
3.90,-3.3
4.20,-2.5
4.50,-1.9
5.00,-1.1
5.50,-0.7
6.50,-0.3
7.50,-0.1
9.50,-0.1

## C=CC(=C)C#N and CC (ethane), C···C

distance (Å),interaction energy (kcal/mol)
3.18,-0.9
3.38,-1.8
3.58,-2.1
3.78,-1.9
3.98,-1.7
4.28,-1.3
4.58,-0.9
5.08,-0.6
5.58,-0.3
6.58,-0.1
7.58,-0.1
9.58,0.0

## C#CCCC=O and C#N (hydrogen cyanide), O···H

distance (Å),interaction energy (kcal/mol)
1.64,-1.9
1.84,-4.6
2.04,-5.2
2.24,-4.9
2.44,-4.3
2.74,-3.3
3.04,-2.6
3.54,-1.7
4.04,-1.1
5.04,-0.6
6.04,-0.3
8.04,-0.1

## CPC and COC (dimethyl ether), P···O

distance (Å),interaction energy (kcal/mol)
2.90,-2.2
3.10,-3.6
3.30,-3.9
3.50,-3.7
3.70,-3.3
4.00,-2.6
4.30,-2.0
4.80,-1.2
5.30,-0.7
6.30,-0.3
7.30,-0.2
9.30,-0.1